## Computed bond lengths and angles of O=C=C/C=C\[N+](=O)[O-] (gas phase, atoms numbered as in the SMILES, hydrogens last)

{"bond": "O1=C2", "length_angstrom": 1.154}
{"bond": "C2=C3", "length_angstrom": 1.327}
{"bond": "C3-C4", "length_angstrom": 1.436}
{"bond": "C4=C5", "length_angstrom": 1.343}
{"bond": "C5-N6", "length_angstrom": 1.438}
{"bond": "N6=O7", "length_angstrom": 1.229}
{"bond": "N6-O8", "length_angstrom": 1.225}
{"bond": "C3-H9", "length_angstrom": 1.078}
{"bond": "C4-H10", "length_angstrom": 1.083}
{"bond": "C5-H11", "length_angstrom": 1.075}

{"angle": "O1-C2-C3", "value_degrees": 179.3}
{"angle": "C2-C3-C4", "value_degrees": 119.9}
{"angle": "C3-C4-C5", "value_degrees": 129.1}
{"angle": "C4-C5-N6", "value_degrees": 124.6}
{"angle": "C5-N6-O7", "value_degrees": 119.5}
{"angle": "C5-N6-O8", "value_degrees": 116.1}
{"angle": "O7-N6-O8", "value_degrees": 124.4}